Calculated reaction thermochemistry (gas phase, 298.15 K, machine-learned potential, ±0.03 eV)

reaction: type; heat of reaction (eV)
N#CC1CCC(Cc2ccccc2)C1 + C ⇌ C#N + CC1CCC(Cc2ccccc2)C1: exchange of groups with methane; 0.443
N#CC1CCC(Cc2ccccc2)C1 + O ⇌ NC(=O)C1CCC(Cc2ccccc2)C1: addition of water to the C≡N bond; -0.760